**Isomers of C8H16NOP, calculated (isolated molecules, 298.15 K, machine-learned potential, ±0.2 kcal/mol)**

isomer: enthalpy above the lowest of these (kcal/mol)
C[C@@H]1OCC[C@@]2(P(C)C)N[C@@H]12: 0.0
C[C@@H]1OCC[C@]2(P(C)C)N[C@H]12: 0.0
C[C@@H]1OCC[C@@]2(P(C)C)N[C@H]12: 45.3